Computed positions (Å), a molecule relaxed and distorted. Atoms in the order of the SMILES, hydrogens last

**c1cc(-c2cccs2)cc(C2CCC2)c1**

1.36 eV higher:
Positions:
C1 1.56 -1.29 -1.49
C2 0.29 -1.21 -2.05
C3 -0.73 -0.56 -1.37
C4 -2.08 -0.45 -1.95
C5 -3.02 0.53 -1.75
C6 -4.22 0.31 -2.47
C7 -4.18 -0.84 -3.20
S8 -2.69 -1.66 -3.01
C9 -0.30 -0.08 -0.23
C10 0.81 -0.05 0.44
C11 1.08 0.57 1.78
C12 1.74 -0.27 2.91
C13 2.50 1.00 3.35
C14 2.24 1.58 1.94
C15 1.82 -0.72 -0.25
H16 2.35 -1.80 -2.02
H17 0.11 -1.65 -3.03
H18 -2.83 1.39 -1.13
H19 -5.07 0.97 -2.45
H20 -4.95 -1.25 -3.84
H21 -1.26 0.50 0.42
H22 0.16 1.02 2.16
H23 2.42 -1.01 2.48
H24 1.08 -0.75 3.62
H25 1.94 1.55 4.11
H26 3.53 0.89 3.67
H27 3.05 1.34 1.26
H28 2.00 2.64 1.85
H29 2.81 -0.79 0.17

Relaxed:
Positions:
C1 1.56 -1.29 -1.49
C2 0.29 -1.21 -2.05
C3 -0.73 -0.56 -1.37
C4 -2.08 -0.45 -1.95
C5 -3.02 0.53 -1.75
C6 -4.22 0.31 -2.47
C7 -4.18 -0.84 -3.20
S8 -2.69 -1.66 -3.01
C9 -0.46 0.01 -0.13
C10 0.81 -0.05 0.44
C11 1.08 0.57 1.78
C12 1.74 -0.27 2.91
C13 2.50 1.00 3.35
C14 2.24 1.58 1.94
C15 1.82 -0.72 -0.25
H16 2.35 -1.80 -2.02
H17 0.11 -1.65 -3.03
H18 -2.83 1.39 -1.13
H19 -5.07 0.97 -2.45
H20 -4.95 -1.25 -3.84
H21 -1.26 0.50 0.42
H22 0.16 1.02 2.16
H23 2.42 -1.01 2.48
H24 1.08 -0.75 3.62
H25 1.94 1.55 4.11
H26 3.53 0.89 3.67
H27 3.05 1.34 1.26
H28 2.00 2.64 1.85
H29 2.81 -0.79 0.17